Geometry (calculated, isolated molecules, Å, at the energy minimum)

33
C11H15N3O3S
H -1.99 2.13 2.95
H -0.87 -2.17 -4.33
C -0.54 -0.89 -1.24
C -0.08 0.67 1.35
O -0.15 0.50 -3.39
C -1.59 -3.21 -1.72
N 1.23 1.27 -1.53
S -0.23 0.75 -1.99
H 2.23 -1.78 0.84
C 0.61 1.45 2.29
H 1.99 0.75 -1.93
H -1.57 3.84 3.11
H 1.31 1.44 -0.53
H 2.44 1.67 3.39
C 0.53 -0.47 0.82
H 0.46 2.93 3.65
H -2.20 -1.24 -2.52
H -1.06 0.94 1.02
C 1.90 1.06 2.68
N -0.17 -1.28 -0.10
H -2.63 -3.50 -1.65
N 0.06 2.62 2.78
C 2.47 -0.09 2.16
O -0.97 -3.74 -2.92
H -1.05 -3.51 -0.82
C -1.32 -1.77 -2.17
H 0.55 -2.32 -3.25
C -0.54 -2.43 -3.33
H -1.54 3.08 1.52
C 1.79 -0.88 1.24
O -1.20 1.64 -1.45
H 3.46 -0.38 2.48
C -1.34 2.92 2.58

Structure: CNc1cccc(/N=C(/C2COC2)S(N)(=O)=O)c1

33
C11H15N3O3S
S 2.42 -0.51 2.61
H -3.83 0.44 0.24
H 2.26 -2.62 1.95
H -0.75 2.59 0.41
C 0.28 2.26 0.46
C -1.63 -0.65 -2.11
H 1.47 -2.34 3.41
O 1.19 3.32 0.80
H 0.56 1.78 -0.47
C 1.85 2.50 1.79
C -1.80 -0.13 0.65
H -0.67 -1.73 -5.12
H -0.39 -2.61 -3.61
C -2.90 0.08 -0.19
H 0.47 -1.09 -3.93
C -2.82 -0.16 -1.54
H 2.80 2.13 1.42
O 2.24 0.11 3.88
N 0.51 -0.89 0.89
H 0.01 1.61 2.54
N -1.56 -0.84 -3.48
C 1.03 0.02 1.60
C -0.48 -1.62 -4.05
O 3.60 -0.31 1.83
H -2.45 -0.96 -3.92
C -0.63 -0.61 0.08
H -3.68 0.02 -2.18
H 1.98 3.01 2.73
C -0.54 -0.89 -1.28
N 2.26 -2.12 2.83
C 0.70 1.47 1.71
H 0.39 -1.29 -1.66
H -1.87 0.05 1.71

Structure: CNc1cccc(/N=C(\C2COC2)S(N)(=O)=O)c1

20
C6H11NOS
S 2.38 -0.77 1.29
H -2.65 1.46 -0.42
H -0.09 -0.26 -3.14
C 0.27 0.95 1.02
C 1.42 -2.09 0.53
H 0.36 -0.54 2.57
H 0.51 0.21 -1.58
C -1.59 1.33 -0.60
H -1.41 -0.30 0.88
H 0.95 -2.71 1.29
H 0.65 -1.69 -0.13
H 0.77 1.84 0.64
C -0.91 0.60 0.51
N -0.25 0.11 -2.22
H 1.48 0.81 2.79
H -1.15 2.33 -0.71
H 2.11 -2.69 -0.06
C -1.47 0.65 -1.96
C 1.01 0.16 2.05
O -2.40 0.61 -2.75

Structure: CSC/C=C/CC(N)=O

40
C16H20N2O2
H 2.15 1.59 -3.18
H 0.74 2.24 1.76
O -2.64 2.00 -0.65
H -0.20 -2.08 -0.26
H -0.77 -1.66 2.25
C -1.25 -1.85 -0.46
N 0.22 0.38 0.84
C -0.07 2.66 -2.58
H -2.44 -1.85 2.78
C 3.17 -0.84 -1.06
H 3.93 -1.60 -0.95
O 0.26 2.09 -1.33
C 3.14 -0.03 -2.18
C -2.09 -2.36 0.71
C 2.25 -2.31 2.02
C -1.20 0.42 0.46
H 0.00 1.02 2.82
H -3.11 0.08 1.34
C -2.07 -0.06 1.65
C 2.19 -0.70 -0.07
H 2.29 -2.97 2.85
H 1.65 0.82 2.27
H -1.29 2.64 0.71
C -1.81 -1.53 1.95
N -1.37 -0.42 -0.71
C 2.15 0.95 -2.31
H -3.16 -2.28 0.45
H -2.25 -0.18 -1.14
H 3.88 -0.15 -2.96
C 0.67 1.17 1.97
H -0.99 3.21 -2.42
C -1.73 1.81 0.12
H 0.71 3.33 -2.93
C 1.19 0.27 -0.19
H -1.88 -3.41 0.89
H -1.52 -2.36 -1.38
H -0.24 1.87 -3.32
C 1.21 1.11 -1.31
C 2.21 -1.57 1.07
H -1.91 0.57 2.53

Structure: C#Cc1cccc(OC)c1N(C)[C@]1(C=O)CCCCN1